# Calculated conformers of CS(=O)(=O)c1cccc(C(=O)NCCN)c1 (gas phase, atoms numbered as in the SMILES, hydrogens last, ±0.1 kcal/mol)

conformer,shape,ΔE (kcal/mol)
1,C1-S2-C5-C6 88°; C8-C9-C10-O11 -22°; C9-C10-N12-C13 -176°; C10-N12-C13-C14 -169°; N12-C13-C14-N15 -54°,0.00
2,C1-S2-C5-C6 -88°; C8-C9-C10-O11 20°; C9-C10-N12-C13 178°; C10-N12-C13-C14 -138°; N12-C13-C14-N15 -54°,0.20
3,C1-S2-C5-C6 86°; C8-C9-C10-O11 14°; C9-C10-N12-C13 -179°; C10-N12-C13-C14 -145°; N12-C13-C14-N15 -53°,0.45
4,C1-S2-C5-C6 98°; C8-C9-C10-O11 -159°; C9-C10-N12-C13 175°; C10-N12-C13-C14 165°; N12-C13-C14-N15 55°,0.65